# Heats of reaction (computed, isolated molecules, 298.15 K, ±0.9 kcal/mol)

reaction: heat of reaction (kcal/mol), Gibbs energy of reaction (kcal/mol)
- CSc1cc2ccc(S(C)(=O)=O)cc2o1 + ClCl (chlorine) = CS(=O)(=O)c1ccc2cc(SCCl)oc2c1 + Cl (hydrogen chloride): -26.0, -24.8